Enthalpies of isomers (computed, gas phase, 298.15 K):

C6H12N2O3 (±0.5 kcal/mol):

isomer: ΔH relative to the lowest isomer listed (kcal/mol)
- O=[N+]([O-])N1CCC(CO)CC1: 101.7
- CCCN(C)C(=O)C[N+](=O)[O-]: 87.0
- COC(=O)N1CCN(O)CC1: 57.2
- CC(=O)NN1CCO[C@H](O)C1: 48.8
- NC(=O)[C@H]1C[C@H](N)[C@H]1OCO: 35.3
- CC(=O)OCC(=O)N(C)CN: 20.1
- O=C(O)N1CCN(CO)CC1: 19.3
- COC(=O)CC(=O)NCCN: 15.8
- CC(=O)OCC(=O)NCCN: 13.6
- COC(=O)CNC(=O)[C@H](C)N: 12.8
- C[C@H](N)C(=O)NCCC(=O)O: 0.2
- CCOC(=O)NCNC(C)=O: 0.0

C10H10N2O2S (±0.7 kcal/mol):

- N#COCCc1cccc(/C=N/O)c1S: 69.1
- Cc1ncnc2ccc(S(C)(=O)=O)cc12: 11.5
- CC(C)c1c(C(=O)O)ccc2nnsc12: 9.8
- Nc1c(S(N)(=O)=O)ccc2ccccc12: 0.0

C7H10N2O3 (±0.5 kcal/mol):

- O=C1C[C@H](C2CC2)CN1[N+](=O)[O-]: 101.5
- C[C@H](OCN)c1ncc(C=O)o1: 34.1
- CC(=O)NC[C@H](C#N)OC(C)=O: 0.0

C15H21F (±0.3 kcal/mol):

- CC(C)[C@@H]1CC[C@H](c2ccc(F)cc2)CC1: 1.4
- CC(C)[C@@H]1CC[C@@H](c2ccc(F)cc2)CC1: 0.0

C10H13NO2Si (±0.6 kcal/mol):

- O=[N+]([O-])c1ccc([C@H]2CC[C@@H]2[SiH3])cc1: 85.3
- C=CCC[SiH2]c1ccc([N+](=O)[O-])cc1: 76.4
- C=C(C)[SiH2]Cc1ccc([N+](=O)[O-])cc1: 71.2
- Nc1ccc(C(=O)/C=C/[C@H](O)[SiH3])cc1: 23.2
- N#Cc1ccc([C@H](O)[C@@H](O)C[SiH3])cc1: 13.5
- Nc1ccc(/C(O)=C/C(=O)C[SiH3])cc1: 0.0

C11H14Si (±0.2 kcal/mol):

- [SiH3]/C=C\C=C/Cc1ccccc1: 3.2
- [SiH3]/C=C/C=C\Cc1ccccc1: 1.5
- [SiH3]/C=C\C=C\Cc1ccccc1: 1.3
- [SiH3]/C=C/C=C/Cc1ccccc1: 0.0

C9H14O4 (±0.2 kcal/mol):

- CC(=O)O[C@H]1COC(=O)[C@@H]1C(C)C: 0.1
- CC(=O)O[C@H]1COC(=O)[C@H]1C(C)C: 0.0

C12H15F2N5O4S (±0.3 kcal/mol):

- NS(=O)(=O)[C@]1(C(F)(F)NC(=O)c2ccnnc2)CN[C@@H]2OCC[C@H]21: 13.7
- NS(=O)(=O)[C@]1(C(F)(F)NC(=O)c2ccnnc2)CN[C@H]2OCC[C@@H]21: 13.2
- NS(=O)(=O)[C@]1(C(F)(F)NC(=O)c2ccnnc2)CN[C@H]2OCC[C@H]21: 0.8
- NS(=O)(=O)[C@]1(C(F)(F)NC(=O)c2ccnnc2)CN[C@@H]2OCC[C@@H]21: 0.0